A relaxed molecule: computed positions (Å); atoms in the order of the SMILES, hydrogens last

## O=C(CC(F)(F)F)SCC(F)(F)F

Bonds of each atom but hydrogen, with their lengths:
O1: C2 1.201
C2: O1 1.201, C3 1.518, S8 1.774
C3: C2 1.518, C4 1.511, H14 1.087, H15 1.088
C4: C3 1.511, F5 1.337, F6 1.329, F7 1.337
F5: C4 1.337
F6: C4 1.329
F7: C4 1.337
S8: C2 1.774, C9 1.795
C9: S8 1.795, C10 1.509, H16 1.088, H17 1.087
C10: C9 1.509, F11 1.338, F12 1.336, F13 1.332
F11: C10 1.338
F12: C10 1.336
F13: C10 1.332

Angles: O1–C2–C3 123°, O1–C2–S8 124°, C3–C2–S8 113°, C2–C3–C4 112°, C3–C4–F5 111°, C3–C4–F6 112°, C3–C4–F7 110°, F5–C4–F6 108°, F5–C4–F7 107°, F6–C4–F7 108°, C2–S8–C9 99°, S8–C9–C10 112°, C9–C10–F11 110°, C9–C10–F12 112°, C9–C10–F13 112°, F11–C10–F12 107°, F11–C10–F13 108°, F12–C10–F13 108°

{"atoms": ["O", "C", "C", "C", "F", "F", "F", "S", "C", "C", "F", "F", "F", "H", "H", "H", "H"],
 "positions": [[-0.246, 0.104, 1.48], [-0.58, 0.067, 0.327], [-2.03, 0.16, -0.113], [-2.755, -1.154, 0.065], [-2.207, -2.119, -0.681], [-2.746, -1.569, 1.328], [-4.031, -1.029, -0.315], [0.54, -0.108, -1.038], [2.084, -0.171, -0.125], [2.822, 1.145, -0.151], [3.959, 1.042, 0.546], [3.148, 1.508, -1.395], [2.107, 2.134, 0.382], [-2.525, 0.902, 0.509], [-2.112, 0.443, -1.16], [1.852, -0.423, 0.908], [2.722, -0.932, -0.566]]}